Conformers, calculated (gas phase, atoms numbered as in the SMILES, hydrogens last, ±0.4 kJ/mol):

CC(=O)O[C@@H](C=O)/C=C/P(C)C

| conformer | shape | energy above the lowest (kJ/mol) |
| --- | --- | --- |
| 1 | C1-C2-O4-C5 -173°; C2-O4-C5-C6 71°; O4-C5-C6-O7 9°; O4-C5-C8-C9 135°; C8-C9-P10-C11 122° | 0.0 |
| 2 | C1-C2-O4-C5 -173°; C2-O4-C5-C6 71°; O4-C5-C6-O7 7°; O4-C5-C8-C9 139°; C8-C9-P10-C11 -127° | 1.2 |
| 3 | C1-C2-O4-C5 -175°; C2-O4-C5-C6 70°; O4-C5-C6-O7 8°; O4-C5-C8-C9 137°; C8-C9-P10-C11 -129° | 1.2 |
| 4 | C1-C2-O4-C5 -174°; C2-O4-C5-C6 74°; O4-C5-C6-O7 2°; O4-C5-C8-C9 -3°; C8-C9-P10-C11 -132° | 1.9 |
| 5 | C1-C2-O4-C5 178°; C2-O4-C5-C6 64°; O4-C5-C6-O7 -166°; O4-C5-C8-C9 140°; C8-C9-P10-C11 137° | 4.4 |

CC(=O)O[C@@H](C=O)/C=C/c1ccncc1

| conformer | shape | energy above the lowest (kJ/mol) |
| --- | --- | --- |
| 1 | C1-C2-O4-C5 -175°; C2-O4-C5-C6 71°; O4-C5-C6-O7 10°; O4-C5-C8-C9 135°; C8-C9-C10-C11 169° | 0.0 |
| 2 | C1-C2-O4-C5 -173°; C2-O4-C5-C6 71°; O4-C5-C6-O7 9°; O4-C5-C8-C9 134°; C8-C9-C10-C11 7° | 0.2 |
| 3 | C1-C2-O4-C5 -174°; C2-O4-C5-C6 73°; O4-C5-C6-O7 2°; O4-C5-C8-C9 -4°; C8-C9-C10-C11 165° | 2.2 |
| 4 | C1-C2-O4-C5 -172°; C2-O4-C5-C6 74°; O4-C5-C6-O7 1°; O4-C5-C8-C9 -1°; C8-C9-C10-C11 12° | 2.2 |
| 5 | C1-C2-O4-C5 176°; C2-O4-C5-C6 151°; O4-C5-C6-O7 142°; O4-C5-C8-C9 102°; C8-C9-C10-C11 -20° | 2.8 |

CC(=O)O[C@@H](C=O)/C=C\c1ccncc1

| conformer | shape | energy above the lowest (kJ/mol) |
| --- | --- | --- |
| 1 | C1-C2-O4-C5 177°; C2-O4-C5-C6 65°; O4-C5-C6-O7 -165°; O4-C5-C8-C9 135°; C8-C9-C10-C11 42° | 0.0 |
| 2 | C1-C2-O4-C5 179°; C2-O4-C5-C6 151°; O4-C5-C6-O7 171°; O4-C5-C8-C9 134°; C8-C9-C10-C11 47° | 4.1 |
| 3 | C1-C2-O4-C5 -172°; C2-O4-C5-C6 72°; O4-C5-C6-O7 6°; O4-C5-C8-C9 114°; C8-C9-C10-C11 136° | 4.7 |
| 4 | C1-C2-O4-C5 177°; C2-O4-C5-C6 149°; O4-C5-C6-O7 150°; O4-C5-C8-C9 140°; C8-C9-C10-C11 131° | 6.7 |
| 5 | C1-C2-O4-C5 -173°; C2-O4-C5-C6 -61°; O4-C5-C6-O7 167°; O4-C5-C8-C9 23°; C8-C9-C10-C11 49° | 6.7 |